# Electron affinities of radicals (calculated, isolated molecules, 298.15 K, ±0.5 kcal/mol)

radical: anion | electron affinity (kcal/mol)
[CH2]S(=O)(=O)c1c[nH]c(N)n1: [CH2-]S(=O)(=O)c1c[nH]c(N)n1 | 48.0
[CH2]S(=O)(=O)c1c[nH]c(Cc2ccccc2)n1: [CH2-]S(=O)(=O)c1c[nH]c(Cc2ccccc2)n1 | 49.0
[CH2]S(=O)(=O)c1c[nH]c(O)n1: [CH2-]S(=O)(=O)c1c[nH]c(O)n1 | 50.2
[CH2]S(=O)(=O)c1c[nH]c(F)n1: [CH2-]S(=O)(=O)c1c[nH]c(F)n1 | 53.5
CS(=O)(=O)c1c[nH]c([NH])n1: CS(=O)(=O)c1c[nH]c([NH-])n1 | 53.5
CS(=O)(=O)c1c[nH]c([O])n1: CS(=O)(=O)c1c[nH]c([O-])n1 | 67.2
CS(=O)(=O)C1=C[N]C(N)=N1: CS(=O)(=O)c1c[n-]c(N)n1 | 67.2
CS(=O)(=O)C1=C[N]C(O)=N1: CS(=O)(=O)c1c[n-]c(O)n1 | 76.3
CS(=O)(=O)C1=C[N]C(Cc2ccccc2)=N1: CS(=O)(=O)c1c[n-]c(Cc2ccccc2)n1 | 82.6
CS(=O)(=O)C1=C[N]C(F)=N1: CS(=O)(=O)c1c[n-]c(F)n1 | 86.7